## Electron affinities of radicals, computed (isolated molecules, 298.15 K, machine-learned potential, ±0.03 eV)

radical,anion,electron affinity (eV)
[CH2]C(=O)c1ccc2cccc(CC)c2c1,[CH2-]C(=O)c1ccc2cccc(CC)c2c1,2.206
CCc1cccc2ccc(C([O])=O)cc12,CCc1cccc2ccc(C(=O)[O-])cc12,3.684